Acidities (computed, isolated molecules, 298.15 K, ±0.02 eV):

OCC1COC(CO)C1

ion formed: atom | deprotonation enthalpy (eV)
[O-]CC1CC(CO)CO1: O | 15.478
[O-]CC1COC(CO)C1: O | 15.485

CC(Cl)C[N+](=O)[O-]

CC(Cl)[CH-][N+](=O)[O-]: C | 15.064

CC(=O)C(=N)CC1CO1

[CH2-]C(=O)C(=N)CC1CO1: C | 15.257